Computed positions (Å) and forces (eV/Å, ±0.009), distorted molecules. Atoms in the order of the SMILES, hydrogens last

## N#Cc1ccc(/C=C/c2ccc(Cl)cc2)cc1

Energy above the relaxed shape: 4.431 eV

atom x y z Fx Fy Fz
N1 -0.634 2.981 -6.370 0.214 -2.033 7.252
C2 -0.587 2.563 -5.186 -0.630 3.028 -10.872
C3 -0.495 1.762 -4.110 0.546 -1.815 4.325
C4 -0.856 0.412 -3.897 -2.429 0.646 -3.826
C5 -0.779 -0.178 -2.691 -0.982 -3.190 0.056
C6 -0.243 0.441 -1.527 -2.227 -3.835 -2.393
C7 -0.204 -0.346 -0.375 -0.393 -1.541 3.478
C8 0.250 0.123 0.826 1.012 0.996 -0.284
C9 0.390 -0.676 2.094 2.515 7.832 0.660
C10 0.955 0.073 3.249 -2.665 -4.867 -2.922
C11 0.950 -0.628 4.422 3.499 7.855 2.064
C12 0.533 -1.793 4.630 -3.268 -12.173 -1.399
Cl13 0.801 -2.736 6.146 -0.248 1.168 -0.642
C14 0.073 -2.723 3.497 1.387 7.267 -0.064
C15 0.024 -1.898 2.252 -2.409 -8.195 2.539
C16 0.019 1.702 -1.740 3.860 5.467 2.277
C17 -0.027 2.331 -2.941 -0.282 0.914 -1.109
H18 -1.502 -0.042 -4.734 1.467 0.240 1.325
H19 -1.233 -1.252 -2.757 1.103 1.933 0.952
H20 -0.709 -1.370 -0.415 1.042 1.457 -0.088
H21 0.668 1.244 0.835 -0.932 -2.690 0.199
H22 1.321 0.987 3.045 1.175 2.991 0.017
H23 1.364 -0.157 5.340 -0.170 0.038 -0.782
H24 -0.346 -3.687 3.562 -0.126 -0.849 0.280
H25 -0.455 -2.447 1.460 0.078 0.007 -0.558
H26 0.611 2.397 -1.027 -1.435 -1.569 -0.406
H27 0.279 3.342 -2.961 0.298 0.917 -0.080

## N#C[C@@H](F)C[C@@H]1CO1

Energy above the relaxed shape: 2.060 eV

atom x y z Fx Fy Fz
N1 2.926 0.257 -1.346 0.063 -0.032 0.161
C2 1.789 0.084 -1.467 0.738 0.561 -1.236
C3 0.334 -0.133 -1.546 2.294 0.886 -1.083
F4 0.073 -0.996 -2.589 -0.194 -0.052 0.639
C5 0.111 -0.657 -0.207 -9.635 -1.669 -1.771
C6 -0.027 0.246 0.884 2.154 1.728 1.810
C7 -1.081 0.455 1.872 -0.110 -0.314 -0.224
O8 -0.866 1.405 0.824 0.045 -0.346 -0.318
H9 -0.151 0.818 -1.764 -0.160 -0.146 0.304
H10 -1.267 -0.915 -0.403 3.127 0.411 0.430
H11 0.301 -1.659 -0.043 1.553 -1.725 0.500
H12 0.996 0.462 1.175 0.055 0.731 0.852
H13 -0.821 0.804 2.863 0.058 -0.032 -0.017
H14 -1.999 -0.113 1.790 0.011 0.000 -0.046

## O=[N+]([O-])c1ccc(CCCO)cc1

Energy above the relaxed shape: 2.508 eV

atom x y z Fx Fy Fz
O1 -1.705 3.021 3.151 -4.631 4.637 -0.312
N2 -0.866 2.242 3.222 2.532 -3.409 -2.557
O3 -0.365 1.831 4.210 1.648 -1.038 3.189
C4 -0.406 1.616 1.991 1.976 -2.197 -2.087
C5 0.590 0.607 2.016 -2.052 2.473 -3.262
C6 1.021 0.128 0.772 0.302 -2.111 -1.011
C7 0.418 0.478 -0.473 1.133 0.669 0.439
C8 0.909 -0.160 -1.811 -1.021 0.685 5.131
C9 -0.041 -1.162 -2.157 -3.600 -3.291 -3.341
C10 -0.271 -2.378 -1.200 1.361 1.510 -1.249
O11 1.028 -2.925 -0.952 -0.523 0.438 -0.513
C12 -0.576 1.529 -0.462 4.758 -5.306 -0.770
C13 -0.884 1.945 0.708 -5.822 6.269 6.361
H14 1.082 0.363 2.851 1.479 -1.057 3.068
H15 1.782 -0.746 0.775 -1.220 1.749 -0.121
H16 1.819 -0.601 -1.632 2.367 -0.809 0.343
H17 0.994 0.611 -2.450 0.236 2.294 -2.641
H18 -1.061 -0.686 -2.319 0.991 -0.613 0.084
H19 0.254 -1.609 -3.176 -0.506 0.522 1.261
H20 -0.680 -1.983 -0.309 -0.491 0.256 1.226
H21 -0.969 -3.109 -1.607 0.153 0.054 -0.304
H22 0.867 -3.619 -0.338 0.254 -0.900 0.715
H23 -0.991 1.822 -1.314 -1.771 1.366 -3.300
H24 -1.785 2.801 0.800 2.446 -2.189 -0.351

## N#CC[C@@H]1C(=O)OC[C@H]1c1ccco1

Energy above the relaxed shape: 0.345 eV

atom x y z Fx Fy Fz
N1 0.450 2.257 2.895 -0.391 -0.870 -0.249
C2 -0.134 1.302 2.572 0.056 0.742 0.133
C3 -0.916 0.149 2.071 0.627 0.947 0.200
C4 -0.065 -0.698 1.141 -0.077 -0.379 1.393
C5 1.045 -1.455 1.923 -1.264 1.323 -2.841
O6 1.017 -1.846 3.020 -0.107 -0.894 2.642
O7 2.064 -1.624 1.093 1.558 -0.053 -0.972
C8 1.854 -0.995 -0.196 -2.927 -2.022 -0.073
C9 0.698 -0.009 0.060 0.062 -0.033 -1.075
C10 -0.106 0.339 -1.152 0.996 -1.815 0.928
C11 -0.322 1.485 -1.774 -0.660 1.931 -0.479
C12 -1.232 1.190 -2.850 -0.061 1.403 -0.631
C13 -1.434 -0.123 -2.812 -0.487 -1.711 -0.488
O14 -0.732 -0.702 -1.804 0.118 0.400 0.672
H15 -1.790 0.557 1.557 0.040 -0.178 0.099
H16 -1.211 -0.431 2.938 -0.198 -0.194 -0.007
H17 -0.746 -1.429 0.744 -0.106 -0.632 -0.427
H18 1.486 -1.799 -0.932 0.715 1.081 1.034
H19 2.723 -0.545 -0.550 1.511 0.604 -0.284
H20 1.106 0.904 0.455 0.238 0.544 0.146
H21 0.020 2.470 -1.458 -0.054 -0.468 -0.164
H22 -1.672 1.879 -3.568 0.219 -0.222 0.322
H23 -2.011 -0.835 -3.399 0.194 0.498 0.120

## CC(=O)N[C@@H]1CC[C@H]1[S@](C)=O

Energy above the relaxed shape: 3.632 eV

atom x y z Fx Fy Fz
C1 0.316 1.821 2.751 2.842 0.355 -0.649
C2 0.098 0.721 1.756 6.398 -5.340 9.288
O3 0.634 -0.433 2.144 -2.121 3.400 -2.235
N4 -0.537 0.905 0.722 -3.312 1.067 -4.456
C5 -0.923 -0.073 -0.148 -1.578 -3.698 -7.161
C6 -1.815 -1.406 0.127 3.846 0.506 -1.162
C7 -0.931 -2.176 -1.005 4.236 0.261 8.994
C8 0.243 -1.123 -0.872 -3.948 1.918 2.009
S9 0.917 -0.591 -2.341 1.660 -0.689 -2.001
C10 1.885 0.801 -1.870 0.998 -0.444 5.005
O11 -0.159 -0.110 -3.199 -1.387 0.570 -0.833
H12 -0.004 1.543 3.748 -0.391 0.094 -0.176
H13 -0.084 2.711 2.329 -0.642 1.137 0.387
H14 1.476 2.018 2.847 -2.223 -0.567 -0.295
H15 -0.992 1.753 0.569 -0.492 1.660 0.000
H16 -1.461 0.369 -1.187 1.611 -0.490 2.885
H17 -2.856 -1.358 -0.122 -0.469 0.054 0.666
H18 -1.394 -1.711 1.079 -1.103 -0.564 0.385
H19 -1.320 -2.120 -1.847 -3.620 0.558 -7.741
H20 -0.588 -3.207 -0.786 -0.489 0.594 0.033
H21 0.991 -1.229 -0.147 0.994 -0.915 1.073
H22 1.270 1.580 -1.242 1.191 -1.309 -1.467
H23 2.474 1.202 -2.665 -0.057 0.253 -0.637
H24 2.693 0.266 -1.078 -1.946 1.586 -1.913

## C=C[C@@H](C[C@H](C=C)[C@H]1CO1)C(=O)O

Energy above the relaxed shape: 2.500 eV

atom x y z Fx Fy Fz
C1 -2.579 1.525 -2.352 -0.026 -0.057 0.014
C2 -1.675 1.769 -1.408 -0.019 0.186 0.035
C3 -1.129 0.723 -0.472 0.469 0.363 0.494
C4 0.395 0.655 -0.590 0.106 0.002 -0.056
C5 1.069 -0.393 0.302 -0.015 -0.022 0.034
C6 2.553 -0.374 0.085 0.039 0.011 -0.007
C7 3.443 -0.075 1.031 -0.040 -0.007 -0.018
C8 0.534 -1.774 0.023 0.031 0.032 -0.024
C9 0.436 -2.774 1.080 0.003 0.006 0.033
O10 -0.734 -2.092 0.610 -0.042 -0.006 -0.006
C11 -1.546 1.084 0.938 3.202 3.213 4.968
O12 -0.661 1.846 1.980 -5.374 -4.475 -6.000
O13 -2.811 0.707 1.195 1.829 0.763 0.167
H14 -2.997 0.537 -2.488 -0.010 -0.006 -0.003
H15 -2.927 2.310 -3.009 0.023 -0.009 -0.005
H16 -1.273 2.769 -1.283 0.002 -0.036 0.019
H17 -1.587 -0.236 -0.711 -0.064 -0.029 0.129
H18 0.811 1.634 -0.352 -0.036 -0.016 0.030
H19 0.638 0.446 -1.636 -0.021 -0.012 0.003
H20 0.860 -0.159 1.347 -0.023 0.043 -0.007
H21 2.898 -0.610 -0.917 0.006 -0.004 0.003
H22 3.127 0.176 2.035 -0.006 0.008 0.003
H23 4.503 -0.063 0.824 0.007 -0.008 -0.008
H24 0.638 -2.125 -1.001 0.000 -0.015 0.003
H25 0.746 -2.502 2.082 -0.002 -0.003 -0.020
H26 0.476 -3.827 0.835 -0.005 0.004 -0.004
H27 -3.002 0.998 2.095 -0.035 0.072 0.222

## N#CC/C=N\OC(=O)C[C@@H]1CO1

Energy above the relaxed shape: 5.175 eV

atom x y z Fx Fy Fz
N1 5.383 1.801 1.597 17.756 9.944 0.856
C2 4.487 1.280 1.551 -21.823 -11.079 -0.892
C3 2.879 0.685 1.477 2.308 3.587 -0.215
C4 2.240 1.224 0.130 4.030 -4.033 8.208
N5 1.149 0.918 -0.202 -8.753 -3.054 -1.358
O6 0.507 0.064 0.819 -0.293 -0.282 -1.211
C7 -0.799 -0.482 0.508 0.888 2.698 1.182
O8 -1.317 -0.999 1.443 -0.092 -0.910 -0.259
C9 -1.456 -0.017 -0.762 4.277 1.059 -1.658
C10 -2.779 -0.606 -0.893 -3.776 -0.788 -0.900
C11 -2.977 -1.998 -1.518 4.167 10.550 0.512
O12 -3.424 -0.552 -2.218 2.076 -2.084 1.971
H13 2.232 1.249 2.280 1.690 -1.566 -1.100
H14 2.952 -0.402 1.564 -0.427 0.482 0.000
H15 2.597 1.794 -0.522 4.231 4.904 -4.803
H16 -1.324 1.148 -0.817 -0.773 -2.145 0.293
H17 -0.677 -0.329 -1.585 -1.755 0.371 1.039
H18 -3.502 -0.241 -0.085 1.059 -0.915 -1.061
H19 -3.793 -2.391 -1.410 -8.270 -4.758 1.547
H20 -2.174 -2.387 -1.926 3.480 -1.981 -2.152

## CCCC(=O)OC(=O)CC(C)=O

Energy above the relaxed shape: 3.016 eV

atom x y z Fx Fy Fz
C1 1.672 -0.253 -2.091 9.220 2.568 5.191
C2 1.419 1.171 -2.031 -4.693 0.384 -2.157
C3 -0.054 1.468 -1.591 0.624 -2.324 -0.166
C4 -0.187 1.234 -0.110 1.225 0.387 0.244
O5 0.653 1.043 0.753 -0.712 0.268 -1.733
O6 -1.485 1.368 0.164 -2.575 0.657 0.236
C7 -2.098 0.822 1.225 -1.448 -0.674 3.563
O8 -3.180 1.180 1.704 2.566 -0.313 -2.245
C9 -1.276 -0.265 1.996 -5.946 3.952 2.721
C10 -0.814 -1.269 1.222 1.493 -5.502 -6.354
C11 0.183 -2.150 1.792 1.398 -3.856 1.313
O12 -1.149 -1.512 0.024 0.075 1.287 2.498
H13 2.860 -0.406 -2.410 -2.914 0.281 0.370
H14 1.777 -0.526 -1.026 -0.659 -0.865 -0.551
H15 1.144 -0.801 -2.643 -4.555 -4.349 -4.172
H16 1.392 1.601 -2.986 0.605 0.601 -1.697
H17 2.080 1.697 -1.484 2.101 1.583 2.094
H18 -0.863 0.858 -2.141 1.535 -0.121 1.014
H19 -0.458 2.384 -1.934 0.214 1.693 0.468
H20 -2.017 -0.634 2.819 1.205 0.332 -1.496
H21 -0.548 0.256 2.513 1.687 0.757 1.050
H22 0.491 -3.127 1.241 -1.333 1.740 0.561
H23 1.127 -1.714 1.916 1.420 1.501 -0.196
H24 0.016 -2.421 2.857 -0.533 0.011 -0.553